Molecules relaxed and distorted, calculated positions (Å). Atoms in the order of the SMILES, hydrogens last

# FCC/N=C/Cc1ccccc1

Relaxed:
{"atoms": ["F", "C", "C", "N", "C", "C", "C", "C", "C", "C", "C", "C", "H", "H", "H", "H", "H", "H", "H", "H", "H", "H", "H", "H"],
 "positions": [[0.999, -2.563, 1.438], [2.3, -2.694, 0.966], [2.37, -2.199, -0.456], [2.137, -0.769, -0.484], [1.081, -0.374, -1.064], [0.686, 1.069, -1.087], [-0.635, 1.281, -0.384], [-0.852, 0.731, 0.88], [-2.061, 0.927, 1.536], [-3.07, 1.674, 0.937], [-2.864, 2.223, -0.323], [-1.652, 2.024, -0.979], [2.566, -3.748, 1.026], [2.946, -2.105, 1.614], [3.376, -2.399, -0.829], [1.653, -2.756, -1.069], [0.389, -1.08, -1.54], [1.479, 1.645, -0.61], [0.598, 1.405, -2.122], [-0.075, 0.139, 1.346], [-2.218, 0.493, 2.514], [-4.012, 1.824, 1.446], [-3.644, 2.801, -0.799], [-1.496, 2.45, -1.962]]}

0.296 eV higher:
{"atoms": ["F", "C", "C", "N", "C", "C", "C", "C", "C", "C", "C", "C", "H", "H", "H", "H", "H", "H", "H", "H", "H", "H", "H", "H"],
 "positions": [[0.987, -2.563, 1.446], [2.307, -2.702, 0.994], [2.355, -2.212, -0.449], [2.133, -0.764, -0.483], [1.081, -0.385, -1.082], [0.681, 1.02, -1.089], [-0.639, 1.257, -0.417], [-0.882, 0.71, 0.874], [-2.065, 0.914, 1.5], [-3.075, 1.713, 0.955], [-2.842, 2.228, -0.339], [-1.635, 2.051, -0.971], [2.552, -3.77, 1.048], [2.962, -2.119, 1.619], [3.405, -2.385, -0.805], [1.625, -2.775, -1.084], [0.408, -1.075, -1.517], [1.485, 1.641, -0.629], [0.6, 1.42, -2.129], [-0.094, 0.141, 1.334], [-2.264, 0.51, 2.511], [-4.058, 1.827, 1.449], [-3.648, 2.833, -0.797], [-1.476, 2.425, -1.973]]}

# CC#C[C@H]1[C@H]2[C@@H](c3cccs3)[C@@H]12

Relaxed:
{"atoms": ["C", "C", "C", "C", "C", "C", "C", "C", "C", "C", "S", "C", "H", "H", "H", "H", "H", "H", "H", "H", "H", "H"],
 "positions": [[2.107, -2.086, 0.876], [1.454, -0.818, 1.185], [0.876, 0.22, 1.39], [0.192, 1.466, 1.679], [-0.309, 2.416, 0.63], [-1.378, 1.587, -0.007], [-1.079, 0.363, -0.798], [-0.182, 0.221, -1.82], [-0.165, -1.09, -2.365], [-1.06, -1.92, -1.75], [-1.918, -1.109, -0.51], [-1.281, 1.665, 1.484], [2.752, -2.402, 1.696], [1.363, -2.862, 0.705], [2.715, -1.996, -0.022], [0.581, 1.967, 2.56], [-0.155, 3.478, 0.571], [-2.198, 2.175, -0.41], [0.463, 1.026, -2.14], [0.479, -1.404, -3.172], [-1.261, -2.956, -1.962], [-1.999, 2.058, 2.182]]}

3.352 eV higher:
{"atoms": ["C", "C", "C", "C", "C", "C", "C", "C", "C", "C", "S", "C", "H", "H", "H", "H", "H", "H", "H", "H", "H", "H"],
 "positions": [[2.195, -2.037, 0.919], [1.458, -0.896, 1.124], [0.899, 0.146, 1.529], [0.179, 1.539, 1.654], [-0.358, 2.445, 0.682], [-1.346, 1.603, -0.148], [-1.009, 0.338, -0.76], [-0.264, 0.246, -1.871], [-0.144, -1.124, -2.298], [-1.106, -1.979, -1.691], [-1.984, -1.112, -0.611], [-1.359, 1.741, 1.542], [2.833, -2.274, 1.751], [1.301, -2.851, 0.643], [2.786, -1.987, 0.1], [0.487, 1.955, 2.678], [-0.156, 3.503, 0.514], [-2.235, 2.147, -0.399], [0.516, 0.904, -2.114], [0.434, -1.423, -3.323], [-1.263, -3.028, -2.115], [-1.968, 2.048, 2.171]]}